Geometry and vibrations (computed, gas phase, Å, at the energy minimum):

COC/C=C/C=C\C=C\C(F)(F)F, C9H11F3O:

24
COC/C=C/C=C\C=C\C(F)(F)F
C 3.145 -2.561 0.960
F -3.687 -1.507 -0.408
C -2.146 0.756 -0.499
F -5.315 -0.243 0.221
C 2.169 0.876 0.239
F -4.961 -0.571 -1.873
C 3.057 -0.271 0.582
C -3.461 0.814 -0.734
H 3.917 -2.700 0.197
O 2.319 -1.463 0.651
H 3.556 -0.077 1.542
H -3.965 1.742 -0.969
C 0.036 1.928 -0.306
H -1.703 -0.203 -0.270
H 3.851 -0.359 -0.173
H 3.631 -2.428 1.931
H -1.776 2.866 -0.776
C 0.851 0.777 0.025
H 0.392 -0.199 0.105
H 2.513 -3.443 0.994
H 0.557 2.877 -0.370
C -4.345 -0.381 -0.696
C -1.293 1.926 -0.540
H 2.658 1.842 0.167

Frequencies (harmonic, cm-1): 26, 40, 47, 76, 105, 114, 160, 175, 221, 228, 246, 276, 332, 374, 379, 432, 479, 549, 586, 652, 662, 698, 756, 832, 869, 883, 935, 965, 1000, 1020, 1040, 1050, 1073, 1143, 1169, 1175, 1188, 1194, 1235, 1262, 1269, 1291, 1303, 1317, 1334, 1354, 1424, 1455, 1482, 1501, 1504, 1521, 1635, 1702, 1707, 2959, 2981, 2998, 3055, 3147, 3151, 3153, 3174, 3192, 3196, 3209
Zero-point energy: 116.7 kcal/mol
Entropy at 298.15 K (vibrations below 60 cm^-1 counted as 60): 499.3 J/(mol K)
Rotational constants (GHz): 1.320, 0.253, 0.221

O=C(/C=C(/O)C1CCC1)Cc1ccc(Cl)cc1, C14H15ClO2:

32
O=C(/C=C(/O)C1CCC1)Cc1ccc(Cl)cc1
H 1.408 3.660 0.803
C 3.734 1.703 2.264
C 2.954 0.708 0.230
C -1.721 -0.326 -0.015
C 2.068 2.815 0.954
O 0.437 -0.267 -2.075
C -1.999 -2.900 -0.230
H -4.173 -1.408 -0.524
H 1.797 1.781 -2.114
C -3.487 -1.764 -1.289
H -3.980 -3.893 -0.697
H 2.979 -0.103 -0.487
H -2.292 -2.842 0.816
C 3.776 0.660 1.347
C -2.015 -1.491 -0.884
C 2.885 2.783 2.079
C -0.727 0.577 -0.165
H 4.443 -0.173 1.510
C -3.199 -3.271 -1.127
H -0.652 1.377 0.566
H -1.362 -1.466 -1.749
H -1.081 -3.473 -0.327
Cl 4.760 1.653 3.659
H -2.347 0.509 1.575
C 1.205 1.809 -1.201
H -2.867 -3.712 -2.065
O -2.591 -0.237 1.019
H 0.604 2.721 -1.200
C 2.093 1.786 0.017
C 0.282 0.597 -1.228
H 2.869 3.586 2.802
H -3.802 -1.400 -2.264

Frequencies (harmonic, cm-1): 14, 18, 21, 28, 66, 102, 118, 166, 175, 229, 242, 266, 302, 346, 352, 386, 410, 417, 480, 504, 554, 599, 603, 642, 656, 681, 706, 753, 765, 799, 821, 831, 845, 867, 899, 932, 944, 952, 960, 961, 972, 987, 1036, 1039, 1046, 1111, 1119, 1129, 1134, 1198, 1211, 1216, 1224, 1228, 1253, 1261, 1271, 1275, 1296, 1298, 1310, 1318, 1342, 1365, 1438, 1474, 1478, 1484, 1493, 1518, 1530, 1620, 1645, 1658, 1735, 3053, 3071, 3073, 3078, 3117, 3122, 3136, 3137, 3140, 3158, 3176, 3180, 3211, 3213, 3812
Zero-point energy: 162.7 kcal/mol
Entropy at 298.15 K (vibrations below 60 cm^-1 counted as 60): 541.2 J/(mol K)
Rotational constants (GHz): 0.884, 0.162, 0.155